Calculated electron affinities of radicals (gas phase, 298.15 K, ±0.02 eV)

radical,anion,electron affinity (eV)
CC(C)(C)CC([NH])CO,CC(C)(C)CC([NH-])CO,1.580
CC(C)(C)CC(N)C[O],CC(C)(C)CC(N)C[O-],2.151
C=CC(COC(N)(N)C1CC1)Sc1ccnnc1C[CH]C(N)=O,C=CC(COC(N)(N)C1CC1)Sc1ccnnc1C[CH-]C(N)=O,2.214
CC([CH]C=O)C(F)F,CC([CH-]C=O)C(F)F,2.239
C=CC(COC(N)(N)C1CC1)Sc1ccnnc1CCC([NH])=O,C=CC(COC(N)(N)C1CC1)Sc1ccnnc1CCC([NH-])=O,3.468